**Geometry, computed (gas phase, Å, at the energy minimum)**

47
C18H27NO
C -1.2922 0.3773 0.7097
H -0.1159 -1.4545 0.5119
H -3.9918 -2.1956 3.8980
H 3.5408 0.8538 1.1474
C 4.9856 0.8099 -1.1300
H -2.3736 1.8452 -1.2718
H 2.8406 0.5795 -5.6000
H -4.0475 0.2221 3.3017
H 1.6681 -0.2725 -4.6015
H 3.9448 -0.1897 -3.5404
H -2.2981 -2.3672 0.4104
H -2.2889 0.2507 3.2602
H -0.8428 2.2048 -2.0673
H 5.3150 1.6699 -1.7153
H 3.9227 1.5468 -3.6107
H -3.1085 -0.0324 -0.3685
H 5.4633 0.8645 -0.1539
C -3.0923 -1.5742 4.0099
C -2.8307 0.2740 0.6426
C 0.6892 0.7379 -0.6688
C -3.1939 -0.8376 1.6202
C -2.0057 -2.9243 2.4464
C 1.5208 0.7979 0.4430
C 2.2992 0.6139 -4.6562
H -0.3240 -0.9236 2.1742
H 1.1121 0.8292 1.4417
H -3.0166 -1.2667 5.0508
H -4.1796 -1.2586 1.4057
C 2.9051 0.8119 0.2718
N -0.7337 0.7157 -0.5978
H 0.6224 0.6142 -2.7948
H 1.6498 1.4887 -4.6756
H -3.3306 1.2174 0.8649
C 1.2784 0.6939 -1.9392
C -2.0877 -1.8661 1.3597
H -1.1084 -3.5321 2.3365
H -2.8796 -3.5864 2.3844
C 3.2755 0.6735 -3.4921
C -3.1631 -0.3785 3.0781
O -1.9424 -2.3572 3.7428
H -1.0228 1.1541 1.4424
C 3.4906 0.7832 -0.9851
H -1.1364 2.7973 -0.4243
C -0.8236 -1.0101 1.2090
C 2.6533 0.7233 -2.1171
H 5.3568 -0.0819 -1.6376
C -1.3040 1.9586 -1.1153

Structure: CCc1cc(N(C)[C@H]2C[C@@H]3CCOC[C@@H]3C2)ccc1C

47
C18H27NO
H -3.3192 -0.7809 0.2373
C -2.1366 1.1288 -0.7597
C -2.0500 -3.7591 3.5675
H -0.6233 0.5296 -2.7247
H -2.9097 1.4204 -0.0508
C 1.2637 1.2297 -4.2243
C 1.5257 0.6282 -2.8501
C -2.7450 -2.1399 1.7787
H 1.2319 2.3989 0.0467
H 2.1956 1.3733 -4.7834
C 1.4357 3.4911 -3.5899
N -1.0027 0.5902 -0.0404
H 2.2675 -0.1668 -2.9491
H 1.3095 -1.9456 5.5350
H -3.0829 -4.0839 3.4564
H 2.8930 1.3355 -1.3156
C 0.2333 0.0956 -2.2063
C -0.4961 -2.0048 2.5793
H -2.5754 0.4265 -1.4787
H -1.4074 -4.6179 3.3676
C 0.9004 1.9904 -0.9077
C -1.7589 -2.6189 2.6310
H 2.8290 3.7558 -1.9734
C -0.2684 -0.9627 1.6903
H 0.7830 4.1911 -3.0702
C 0.6036 -2.4025 3.5290
H -0.4412 -1.8260 5.3444
H 0.6151 0.5849 -4.8159
H -3.7263 -2.5976 1.8002
C 2.5242 2.9601 -2.6551
H 0.5663 -3.4758 3.7191
H -1.8260 2.0167 -1.3049
H -1.8991 -3.4801 4.6109
H 0.1453 -0.9891 -2.2595
H 3.4091 2.6899 -3.2342
C 2.0501 1.7358 -1.8829
C 0.2649 0.6109 -0.7600
C -2.5157 -1.0988 0.8831
H 0.5970 -0.5717 4.6822
H 0.9612 -0.0122 -0.2010
C 0.5142 -1.6443 4.8536
H 0.7026 -0.4842 1.7064
H 1.5692 -2.1990 3.0634
H 0.1795 2.6849 -1.3442
H 1.8914 4.0198 -4.4334
O 0.5813 2.4634 -4.0819
C -1.2597 -0.4895 0.8153

Structure: CCc1cc(N(C)[C@@H]2C[C@@H]3CCOC[C@@H]3C2)ccc1C

37
C15H18N2OS
H -1.8983 2.4530 -0.4995
C 0.2837 1.0326 -1.3984
N 0.6099 -1.7551 1.0236
N -0.0508 -0.6371 4.4682
H 0.3651 0.8519 0.7233
H 0.9005 -3.5489 2.0168
S 0.1945 1.1724 -4.1784
C 0.5203 -1.7635 -1.4185
C 1.9334 1.5960 -4.4359
H -0.1560 -3.6962 0.6023
H 0.5699 2.8915 -0.4124
C 0.5535 -1.0793 3.3562
H -1.8480 2.5704 -2.2613
H 1.5967 -3.4898 0.3965
C -1.3758 2.9097 -1.3402
H -1.2619 0.1451 6.1838
C 0.1022 2.5243 -1.3271
C -2.0826 -0.4115 3.2072
C 0.4396 -1.0485 -2.6075
H 2.5390 0.6947 -4.4852
C 0.4892 -1.0854 -0.1963
H -1.9847 -0.9799 1.1428
O -1.9347 0.1443 5.4940
H 0.5997 -2.8388 -1.4560
C -0.0945 -1.2310 2.1422
H 1.9942 2.1269 -5.3836
H -3.1233 -0.1265 3.2105
H 1.6046 -1.3252 3.4386
C 0.7382 -3.2019 1.0004
C 0.3750 0.3124 -0.2150
H -1.4971 3.9902 -1.2720
C -1.3274 -0.3138 4.3800
C -1.4496 -0.8856 2.0781
C 0.3188 0.3377 -2.6209
H 0.4583 -1.5781 -3.5505
H 0.6037 3.0018 -2.1678
H 2.2945 2.2413 -3.6379

Structure: CCc1cc(N(C)c2ccc(O)nc2)ccc1SC

34
C10H20N2OSi
N 2.2910 -0.3935 -0.9820
C 0.0398 -2.8157 -1.4077
H 2.9548 0.3035 -0.6643
H 1.8892 -0.0422 -1.8463
C -2.0366 3.2642 -0.7276
H -1.4022 3.3124 -2.7960
C -1.0579 2.2478 -0.2624
C 0.6953 1.1438 2.6742
H 1.1011 2.0838 3.0468
H 2.9646 -3.1256 0.0315
C -2.3133 3.1581 -2.2195
H -1.0091 -3.1240 1.6639
C -0.3922 1.2393 -0.8741
H -1.6541 4.2582 -0.4860
H -0.8320 -2.2469 -1.7360
H 1.8601 -4.2341 0.8529
H 2.5298 -2.8482 1.7198
Si 0.7137 -2.1466 0.2020
C -0.6343 -2.1141 1.4873
H 1.4845 0.3950 2.6683
H -0.0878 0.8180 3.3598
H -0.2701 -1.7218 2.4374
C 2.1518 -3.1870 0.7547
N 1.2626 -0.5044 0.0112
C 0.1837 1.2980 1.2952
H 0.7963 -2.7639 -2.1922
H -2.9641 3.1475 -0.1630
H -0.4685 0.9635 -1.9124
H -3.0389 3.9077 -2.5277
H -1.4735 -1.4955 1.1670
O -0.7266 2.2917 1.0624
H -2.7126 2.1773 -2.4748
H -0.2626 -3.8596 -1.3078
C 0.4183 0.6133 0.1452

Structure: CCc1cc(N(N)[Si](C)(C)C)c(C)o1

40
C14H19N5O2
O -0.4979 1.3401 3.0786
C -0.1298 -2.2465 2.1045
H 1.9695 1.5896 2.7119
C 0.9915 -3.0674 1.4842
N 0.7754 1.3833 -3.1256
H 2.6800 1.1784 -1.3460
H 2.8595 2.4830 1.4883
C 2.8459 0.3467 1.1584
C -1.8015 0.3417 -2.2109
C 0.3735 -0.1707 0.7623
H 1.6857 1.6484 -3.4471
C 1.7207 0.8102 -1.0004
H -0.0044 1.3486 -3.7625
H 1.1995 -2.7371 0.4667
C 2.8552 1.5677 2.0794
H 3.7278 0.3661 0.5175
C -0.8993 -0.0129 2.9222
H 3.7418 1.5651 2.7125
H -1.0531 -2.3999 1.5395
N -4.5319 0.7677 -5.6453
C -3.0980 0.6980 -4.0264
C 0.1858 -0.7473 2.1514
C 1.6178 0.3135 0.2874
C -0.6127 0.3679 -1.4206
H -1.8507 -0.0759 2.3850
N -5.1334 0.5797 -4.5625
N -4.2802 0.5293 -3.4952
C -0.6940 -0.1370 -0.1078
H -0.3233 -2.5982 3.1207
H -2.6937 -0.0642 -1.7321
H -1.2153 1.8270 3.4864
C 0.6306 0.8645 -1.8834
H 0.7313 -4.1239 1.4491
H -1.6586 -0.5141 0.2134
O -3.1500 0.8584 -5.3431
N -1.8641 0.7613 -3.4411
H -1.0304 -0.4900 3.8980
H 1.9105 -2.9688 2.0633
H 2.9127 -0.5670 1.7492
H 1.1074 -0.6152 2.7199

Structure: CCc1cc(N)c(/C=N/c2nnno2)cc1[C@H](CC)CO

39
C16H17N5O
H -2.7095 -3.8470 -2.0806
H -1.8917 3.8796 -2.5923
N -1.4216 4.3287 -1.8240
C 1.4158 3.9934 2.9272
H -0.8666 -7.5246 -0.8866
C -0.9676 -3.6564 -0.8386
N -1.0937 -2.2554 -0.8538
C 1.0809 3.0271 0.6266
N -1.5940 0.1678 -1.6420
H -1.8817 -1.8677 -1.3503
H 0.5786 4.9754 -0.1284
H 0.8701 -0.0022 1.9980
C -0.0876 1.2112 -0.3188
C -1.8967 -5.7630 -1.5612
C 0.0376 -4.3313 -0.1473
H 2.1304 4.4668 3.5995
N -0.6115 -0.0132 -0.6983
H 2.3675 0.1715 1.1211
H 1.9726 1.2959 2.4254
O 0.8875 -1.5715 0.0836
C 1.5632 0.7311 1.5937
C -0.8235 2.1020 -1.1060
C 0.8673 1.6460 0.6238
C 0.3621 3.9165 -0.2031
H 0.7841 -3.7772 0.3952
C -1.9330 -4.3774 -1.5442
H -2.6500 -6.3079 -2.1119
C -0.1764 -1.3512 -0.4393
H 0.5758 4.6729 2.7861
C -0.6230 3.4898 -1.0702
H 2.4403 4.5787 1.1313
C -0.8966 -6.4449 -0.8757
H 0.8420 -6.2413 0.3614
H 1.0341 3.0951 3.4111
C 0.0610 -5.7223 -0.1760
H -1.0130 5.2141 -2.0663
H 2.9252 3.0129 1.7320
N -1.7211 1.4169 -1.8838
C 2.0628 3.6607 1.5828

Structure: CCc1cc(N)c2nnn(C(=O)Nc3ccccc3)c2c1C